Relaxed molecules: calculated positions (pm); atoms in the order of the SMILES, hydrogens last

# O=C/C=C\[C@@H]1C[C@@H]1Br

{"atoms": ["O", "C", "C", "C", "C", "C", "C", "Br", "H", "H", "H", "H", "H", "H", "H"],
 "positions": [[224.5, -79.6, -131.1], [176.8, 12.4, -194.4], [52.1, 84.0, -162.5], [-25.5, 64.3, -54.5], [-2.9, -32.9, 52.7], [-124.1, -108.3, 106.7], [-55.8, -7.8, 191.7], [-145.3, 154.9, 236.6], [228.3, 48.9, -284.9], [23.1, 160.0, -233.9], [-114.2, 125.8, -44.6], [89.9, -87.4, 48.0], [-220.0, -80.4, 65.6], [-112.1, -212.8, 130.6], [5.4, -40.9, 274.0]]}

# CC#Cc1cc(N(C)C)n[nH]1

{"atoms": ["C", "C", "C", "C", "C", "C", "N", "C", "C", "N", "N", "H", "H", "H", "H", "H", "H", "H", "H", "H", "H", "H"],
 "positions": [[-208.6, -339.5, -318.7], [-152.5, -252.6, -216.0], [-105.9, -179.7, -131.6], [-51.2, -94.3, -32.6], [-24.3, 41.2, -33.6], [29.7, 67.8, 94.6], [67.8, 190.5, 146.4], [111.0, 287.8, 48.2], [153.0, 183.5, 263.7], [37.2, -43.0, 168.4], [-13.8, -139.6, 89.3], [-296.0, -392.3, -281.1], [-238.8, -281.1, -405.4], [-135.4, -413.2, -351.1], [-42.3, 108.7, -115.1], [203.1, 257.7, -3.4], [33.1, 303.6, -25.9], [128.9, 382.5, 98.6], [106.3, 120.4, 338.7], [251.8, 141.9, 240.7], [164.9, 284.0, 303.7], [-17.9, -234.0, 122.5]]}

# C=CC[C@@H]1COC(=O)[C@@H]1Cc1ccccc1

{"atoms": ["C", "C", "C", "C", "C", "O", "C", "O", "C", "C", "C", "C", "C", "C", "C", "C", "H", "H", "H", "H", "H", "H", "H", "H", "H", "H", "H", "H", "H", "H", "H", "H"],
 "positions": [[163.2, -149.4, -354.6], [156.1, -82.9, -239.3], [30.4, -61.7, -161.2], [36.3, -128.6, -23.5], [38.2, -280.8, -35.4], [-100.0, -320.2, -46.6], [-179.0, -224.1, 6.7], [-298.3, -233.0, 10.0], [-92.2, -110.6, 58.0], [-163.8, 23.7, 54.5], [-80.8, 135.7, 111.6], [-48.1, 247.1, 34.5], [28.5, 350.7, 87.2], [73.6, 344.2, 218.4], [41.3, 233.8, 296.6], [-35.3, 130.7, 243.6], [256.9, -162.0, -406.8], [74.7, -192.1, -400.0], [246.9, -41.4, -196.5], [14.9, 45.4, -147.2], [-55.0, -100.1, -217.6], [123.8, -92.5, 30.6], [80.5, -328.0, 53.2], [89.6, -316.9, -124.2], [-69.5, -136.1, 162.1], [-192.7, 47.6, -47.8], [-256.8, 12.8, 110.6], [-83.6, 253.2, -67.6], [52.5, 436.4, 25.7], [133.0, 424.5, 259.6], [75.1, 228.3, 399.1], [-60.7, 45.9, 305.9]]}

# O=[N+]([O-])c1ccc(/N=C/C=C/CCO)cc1

{"atoms": ["O", "N", "O", "C", "C", "C", "C", "N", "C", "C", "C", "C", "C", "O", "C", "C", "H", "H", "H", "H", "H", "H", "H", "H", "H", "H", "H", "H"],
 "positions": [[217.5, 394.7, -443.4], [199.5, 275.8, -465.2], [237.4, 216.9, -565.4], [127.5, 198.1, -364.0], [105.7, 62.8, -385.7], [36.6, -9.7, -290.2], [-7.5, 52.1, -172.9], [-77.8, -25.7, -79.3], [-47.4, -12.4, 44.1], [-118.6, -85.0, 147.7], [-86.7, -72.1, 277.3], [-152.9, -145.9, 388.9], [-60.7, -253.9, 445.1], [-35.1, -356.4, 351.0], [14.2, 189.0, -154.2], [82.0, 262.8, -250.1], [142.2, 16.8, -476.2], [16.5, -114.9, -304.3], [34.2, 53.1, 76.5], [-200.0, -148.9, 115.8], [-3.9, -6.8, 303.9], [-178.2, -76.6, 469.5], [-244.7, -192.8, 353.9], [-108.3, -302.5, 530.0], [32.6, -208.7, 480.1], [0.3, -315.8, 271.6], [-24.5, 237.8, -65.9], [99.6, 368.5, -238.2]]}

# C=C/C=C\C=C\C(C)=O

{"atoms": ["C", "C", "C", "C", "C", "C", "C", "C", "O", "H", "H", "H", "H", "H", "H", "H", "H", "H", "H"],
 "positions": [[-371.1, -14.1, -87.4], [-240.6, -16.1, -57.3], [-163.1, -138.6, -54.9], [-31.6, -149.9, -26.0], [57.0, -40.8, 8.2], [187.4, -58.9, 36.0], [280.9, 49.7, 71.1], [230.2, 191.7, 76.8], [397.5, 23.6, 95.0], [-427.3, 78.0, -88.8], [-424.2, -105.3, -111.3], [-190.8, 77.2, -34.0], [-217.5, -229.1, -78.9], [13.1, -248.5, -28.3], [15.9, 59.2, 11.6], [231.5, -157.8, 33.4], [150.9, 200.9, 151.1], [189.1, 221.6, -19.6], [312.5, 257.1, 103.2]]}

# C=CC/C=C\OCC(=C)Br

{"atoms": ["C", "C", "C", "C", "C", "O", "C", "C", "C", "Br", "H", "H", "H", "H", "H", "H", "H", "H", "H", "H", "H"],
 "positions": [[257.9, 36.8, -89.6], [181.0, 4.2, -193.3], [62.9, -89.0, -189.2], [42.4, -156.8, -57.6], [-57.2, -128.8, 26.2], [-153.9, -37.4, -5.0], [-227.2, 10.5, 105.5], [-153.0, 117.0, 180.9], [-34.9, 168.3, 149.3], [-249.0, 176.7, 333.1], [340.7, 105.2, -101.3], [240.1, -4.0, 8.9], [202.6, 47.6, -290.4], [-27.0, -33.0, -215.8], [75.9, -164.1, -267.6], [112.8, -232.8, -26.3], [-69.1, -178.4, 121.9], [-252.7, -71.3, 173.5], [-320.1, 51.6, 66.4], [16.8, 132.5, 61.4], [10.9, 245.4, 209.3]]}

# C(=C\[C@@H]1C[C@H]1c1cccs1)/c1cccs1

{"atoms": ["C", "C", "C", "C", "C", "C", "C", "C", "C", "S", "C", "C", "C", "C", "S", "H", "H", "H", "H", "H", "H", "H", "H", "H", "H", "H", "H"],
 "positions": [[-99.1, -29.0, -160.9], [14.4, -44.8, -91.4], [22.2, -77.9, 52.3], [-94.0, -59.4, 145.2], [23.2, 34.2, 155.1], [114.1, 26.8, 271.2], [88.4, -17.1, 398.1], [201.9, -10.2, 483.7], [312.1, 39.2, 420.2], [278.6, 76.6, 256.5], [-108.2, 7.7, -301.2], [-222.5, 12.3, -376.9], [-199.1, 50.8, -511.6], [-67.0, 75.4, -536.0], [29.0, 52.0, -396.0], [-194.4, -45.2, -111.9], [109.6, -31.6, -141.9], [88.9, -159.5, 77.1], [-185.9, -19.0, 105.6], [-106.3, -132.5, 223.6], [7.6, 132.8, 113.4], [-8.7, -52.2, 429.2], [201.5, -39.9, 587.4], [410.5, 55.8, 460.7], [-319.7, -11.8, -336.6], [-276.1, 59.8, -586.5], [-21.0, 106.2, -628.4]]}

# C#CC[C@@H]1CC[C@@H]1[C@H]1CO1

{"atoms": ["C", "C", "C", "C", "C", "C", "C", "C", "C", "O", "H", "H", "H", "H", "H", "H", "H", "H", "H", "H", "H", "H"],
 "positions": [[-11.2, 10.2, 402.8], [17.7, 35.4, 288.5], [48.7, 63.8, 148.5], [-65.7, 22.4, 57.2], [-98.8, -127.6, 41.2], [-128.0, -100.4, -108.2], [-46.8, 31.2, -96.7], [94.8, 12.8, -141.3], [145.2, 76.4, -262.8], [179.1, 128.3, -133.8], [-35.4, -10.8, 504.0], [69.7, 170.1, 136.1], [140.0, 10.8, 120.7], [-155.9, 76.8, 85.0], [-179.0, -168.2, 102.3], [-9.9, -189.2, 54.5], [-233.5, -80.5, -125.8], [-92.9, -173.5, -180.8], [-87.9, 119.9, -144.7], [143.9, -78.6, -109.2], [78.2, 138.8, -320.6], [227.7, 31.9, -316.9]]}